**Calculated interaction energies (isolated molecules, molecules kept rigid in the shapes that they have in contact, zero with the same shapes far apart, ±0.1 kcal/mol)**

**furan, c1ccoc1 and dimethyl sulfone, CS(C)(=O)=O, O···S**

distance (Å)  energy (kcal/mol)
3.34          -2.6
3.54          -4.8
3.74          -5.4
3.94          -5.1
4.14          -4.5
4.44          -3.5
4.74          -2.6
5.24          -1.7
5.74          -1.1
6.74          -0.5
7.74          -0.3
9.74          -0.1

**CN(C)CO and chlorobenzene, Clc1ccccc1, N···Cl**

distance (Å)  energy (kcal/mol)
3.16          -2.7
3.36          -4.5
3.56          -4.9
3.76          -4.6
3.96          -4.1
4.26          -3.2
4.56          -2.3
5.06          -1.4
5.56          -0.8
6.56          -0.3
7.56          -0.1
9.56          0.0

**C[C@@H](Cl)C#N and methyl formate, COC=O, C···O**

distance (Å)  energy (kcal/mol)
2.63          -3.0
2.83          -5.7
3.03          -6.3
3.23          -6.0
3.43          -5.3
3.73          -4.3
4.03          -3.3
4.53          -2.2
5.03          -1.5
6.03          -0.8
7.03          -0.5
9.03          -0.2

**CC#C[P@@H]C and aniline, Nc1ccccc1, P···C**

distance (Å)  energy (kcal/mol)
3.67          -3.7
3.87          -5.5
4.07          -6.0
4.27          -5.7
4.47          -5.1
4.77          -4.0
5.07          -3.0
5.57          -1.7
6.07          -1.0
7.07          -0.3
8.07          -0.1
10.07         0.0